Computed bond lengths and angles (gas phase, atoms numbered as in the SMILES, hydrogens last)

C[Si](C)(C)C(=O)CBr

| bond | length (Å) |
| --- | --- |
| C1-Si2 | 1.866 |
| Si2-C3 | 1.860 |
| Si2-C4 | 1.862 |
| Si2-C5 | 1.931 |
| C5=O6 | 1.219 |
| C5-C7 | 1.518 |
| C7-Br8 | 1.947 |
| C1-H9 | 1.091 |
| C1-H10 | 1.091 |
| C1-H11 | 1.090 |
| C3-H12 | 1.090 |
| C3-H13 | 1.090 |
| C3-H14 | 1.091 |
| C4-H15 | 1.091 |
| C4-H16 | 1.090 |
| C4-H17 | 1.089 |
| C7-H18 | 1.087 |
| C7-H19 | 1.085 |

| angle | value (degrees) |
| --- | --- |
| C1-Si2-C3 | 111.4 |
| C1-Si2-C4 | 111.8 |
| C1-Si2-C5 | 109.6 |
| C3-Si2-C4 | 111.1 |
| C3-Si2-C5 | 104.9 |
| C4-Si2-C5 | 107.8 |
| Si2-C5-O6 | 119.0 |
| Si2-C5-C7 | 122.5 |
| O6-C5-C7 | 118.5 |
| C5-C7-Br8 | 107.8 |

C#Cc1cnc(C(=O)CNCn2nnc(C(=O)COCC)n2)nn1

| bond | length (Å) |
| --- | --- |
| C1#C2 | 1.205 |
| C2-C3 | 1.427 |
| C3:C4 | 1.407 |
| C4:N5 | 1.314 |
| N5:C6 | 1.340 |
| C6-C7 | 1.506 |
| C7=O8 | 1.208 |
| C7-C9 | 1.523 |
| C9-N10 | 1.451 |
| N10-C11 | 1.428 |
| C11-N12 | 1.476 |
| N12:N13 | 1.324 |
| N13:N14 | 1.307 |
| N14:C15 | 1.351 |
| C15-C16 | 1.484 |
| C16=O17 | 1.212 |
| C16-C18 | 1.518 |
| C18-O19 | 1.408 |
| O19-C20 | 1.422 |
| C20-C21 | 1.508 |
| C15:N22 | 1.330 |
| C6:N23 | 1.328 |
| N23:N24 | 1.329 |
| N24:C3 | 1.334 |
| N22:N12 | 1.319 |
| C1-H25 | 1.062 |
| C4-H26 | 1.082 |
| C9-H27 | 1.087 |
| C9-H28 | 1.093 |
| N10-H29 | 1.013 |
| C11-H30 | 1.085 |
| C11-H31 | 1.087 |
| C18-H32 | 1.089 |
| C18-H33 | 1.093 |
| C20-H34 | 1.095 |
| C20-H35 | 1.095 |
| C21-H36 | 1.089 |
| C21-H37 | 1.088 |
| C21-H38 | 1.088 |

| angle | value (degrees) |
| --- | --- |
| C1-C2-C3 | 177.4 |
| C2-C3-C4 | 120.8 |
| C2-C3-N24 | 118.0 |
| C4-C3-N24 | 121.2 |
| C3-C4-N5 | 121.0 |
| C4-N5-C6 | 114.3 |
| N5-C6-C7 | 117.5 |
| N5-C6-N23 | 126.8 |
| C7-C6-N23 | 115.7 |
| C6-C7-O8 | 120.8 |
| C6-C7-C9 | 118.1 |
| O8-C7-C9 | 121.1 |
| C7-C9-N10 | 112.2 |
| C9-N10-C11 | 114.4 |

CP(C)CC(=O)NCCCO

| bond | length (Å) |
| --- | --- |
| C1-P2 | 1.832 |
| P2-C3 | 1.837 |
| P2-C4 | 1.861 |
| C4-C5 | 1.503 |
| C5=O6 | 1.228 |
| C5-N7 | 1.353 |
| N7-C8 | 1.455 |
| C8-C9 | 1.523 |
| C9-C10 | 1.523 |
| C10-O11 | 1.410 |
| C1-H12 | 1.089 |
| C1-H13 | 1.089 |
| C1-H14 | 1.090 |
| C3-H15 | 1.090 |
| C3-H16 | 1.091 |
| C3-H17 | 1.090 |
| C4-H18 | 1.091 |
| C4-H19 | 1.089 |
| N7-H20 | 1.003 |
| C8-H21 | 1.088 |
| C8-H22 | 1.089 |
| C9-H23 | 1.092 |
| C9-H24 | 1.094 |
| C10-H25 | 1.095 |
| C10-H26 | 1.089 |
| O11-H27 | 0.968 |

| angle | value (degrees) |
| --- | --- |
| C1-P2-C3 | 99.9 |
| C1-P2-C4 | 101.4 |
| C3-P2-C4 | 101.0 |
| P2-C4-C5 | 116.2 |
| C4-C5-O6 | 121.6 |
| C4-C5-N7 | 116.2 |
| O6-C5-N7 | 122.2 |
| C5-N7-C8 | 122.7 |
| N7-C8-C9 | 114.1 |
| C8-C9-C10 | 113.3 |
| C9-C10-O11 | 112.6 |